## Calculated acidities (gas phase, 298.15 K, machine-learned potential, ±0.5 kcal/mol)

### SC1CSCS1

| ion formed | atom | deprotonation enthalpy (kcal/mol) |
| --- | --- | --- |
| [S-]C1CSCS1 | S | 339.2 |

### C#CC1NC1CN

| ion formed | atom | deprotonation enthalpy (kcal/mol) |
| --- | --- | --- |
| [C-]#CC1NC1CN | C | 370.6 |
| C#CC1[N-]C1CN | N | 375.6 |
| C#CC1NC1C[NH-] | N | 381.7 |

### C#CC1NC1N(C)C

| ion formed | atom | deprotonation enthalpy (kcal/mol) |
| --- | --- | --- |
| [C-]#CC1NC1N(C)C | C | 372.3 |
| C#CC1[N-]C1N(C)C | N | 374.3 |

### C#CCC1NC1C(=C)C

| ion formed | atom | deprotonation enthalpy (kcal/mol) |
| --- | --- | --- |
| [C-]#CCC1NC1C(=C)C | C | 370.8 |
| C#CCC1[N-]C1C(=C)C | N | 377.3 |

### C#CCC1NC1C(N)=O

| ion formed | atom | deprotonation enthalpy (kcal/mol) |
| --- | --- | --- |
| C#CCC1NC1C([NH-])=O | N | 352.1 |
| [C-]#CCC1NC1C(N)=O | C | 366.7 |
| C#CCC1[N-]C1C(N)=O | N | 367.1 |
| C#CCC1N[C-]1C(N)=O | C | 380.4 |